Vibrations (computed, gas phase, harmonic)

**C#CC[C@@H](C)S(C)(=O)=O, C6H10O2S**

Harmonic vibrations (cm^-1): 54, 69, 122, 187, 202, 229, 239, 278, 321, 334, 349, 419, 484, 514, 539, 647, 660, 726, 779, 880, 910, 965, 970, 983, 1042, 1117, 1133, 1179, 1241, 1274, 1345, 1352, 1364, 1373, 1418, 1461, 1466, 1488, 1508, 1511, 2179, 3051, 3056, 3064, 3073, 3109, 3132, 3137, 3166, 3182, 3463
Zero-point energy: 399.2 kJ/mol
Entropy at 298.15 K (vibrations below 60 cm^-1 counted as 60): 420.5 J/(mol K)
Rotational constants (GHz): 2.844, 0.852, 0.781

**C#CC[C@@H](C)SC, C6H10S**

Harmonic vibrations (cm^-1): 67, 78, 138, 168, 199, 238, 309, 326, 343, 404, 478, 643, 654, 726, 758, 876, 908, 963, 971, 979, 1042, 1114, 1142, 1231, 1267, 1335, 1358, 1366, 1415, 1473, 1478, 1492, 1504, 1505, 2173, 3039, 3043, 3046, 3055, 3097, 3116, 3129, 3136, 3145, 3464
Zero-point energy: 373.2 kJ/mol
Entropy at 298.15 K (vibrations below 60 cm^-1 counted as 60): 393.1 J/(mol K)
Rotational constants (GHz): 4.059, 1.200, 0.997

**C=C[C@@H](C)CC(=O)O, C6H10O2**

Harmonic vibrations (cm^-1): 42, 76, 94, 168, 234, 284, 321, 344, 408, 523, 535, 636, 663, 693, 860, 894, 905, 940, 965, 998, 1022, 1118, 1132, 1157, 1212, 1252, 1285, 1321, 1334, 1361, 1409, 1425, 1464, 1466, 1504, 1514, 1695, 1816, 3033, 3046, 3062, 3093, 3111, 3128, 3132, 3145, 3236, 3771
Zero-point energy: 399.7 kJ/mol
Entropy at 298.15 K (vibrations below 60 cm^-1 counted as 60): 391.9 J/(mol K)
Rotational constants (GHz): 4.048, 1.065, 0.988